Vibrations of C=C[C@H](S)OC/C=C/c1ccc(N)cc1, C12H15NOS, calculated (gas phase, harmonic):

Frequencies (harmonic, cm-1): 18, 21, 33, 68, 103, 105, 159, 194, 208, 249, 268, 290, 313, 329, 355, 368, 415, 420, 441, 487, 524, 562, 582, 612, 632, 652, 710, 732, 795, 824, 830, 850, 869, 900, 948, 953, 963, 971, 989, 999, 1014, 1029, 1033, 1083, 1092, 1124, 1146, 1160, 1199, 1235, 1275, 1292, 1311, 1316, 1321, 1327, 1357, 1362, 1372, 1403, 1446, 1471, 1502, 1559, 1627, 1656, 1673, 1688, 1702, 2700, 3023, 3039, 3104, 3128, 3156, 3161, 3168, 3171, 3184, 3185, 3193, 3259, 3570, 3674
Zero-point energy: 153.3 kcal/mol
Entropy at 298.15 K (vibrations below 60 cm^-1 counted as 60): 525.3 J/(mol K)
Rotational constants (GHz): 1.188, 0.191, 0.184